Reaction thermochemistry, computed (gas phase, 298.15 K, ±3 kJ/mol)

{"reaction": "O=[N+]([O-])c1ccc(CO)o1 + 3 hydrogen ([H][H]) = Nc1ccc(CO)o1 + 2 water (O)", "type": "reduction of the nitro group with hydrogen", "heat_of_reaction_kj_per_mol": -478}
{"reaction": "O=[N+]([O-])c1ccc(CO)o1 + chlorine (ClCl) = O=[N+]([O-])c1cc(Cl)c(CO)o1 + hydrogen chloride (Cl)", "type": "chlorination of the aromatic ring", "heat_of_reaction_kj_per_mol": -105}
{"reaction": "O=[N+]([O-])c1ccc(CO)o1 + nitric acid (O[N+](=O)[O-]) = O=[N+]([O-])c1cc(CO)oc1[N+](=O)[O-] + water (O)", "type": "nitration of the aromatic ring with nitric acid", "heat_of_reaction_kj_per_mol": -69}
{"reaction": "O=[N+]([O-])c1ccc(CO)o1 = O=Cc1ccc([N+](=O)[O-])o1 + hydrogen ([H][H])", "type": "loss of hydrogen from the alcohol", "heat_of_reaction_kj_per_mol": 73}
{"reaction": "O=[N+]([O-])c1ccc(CO)o1 + chlorine (ClCl) = O=[N+]([O-])c1ccc(C(O)Cl)o1 + hydrogen chloride (Cl)", "type": "chlorination of a saturated carbon", "heat_of_reaction_kj_per_mol": -127}
{"reaction": "O=[N+]([O-])c1ccc(CO)o1 + nitric acid (O[N+](=O)[O-]) = O=[N+]([O-])c1cc([N+](=O)[O-])c(CO)o1 + water (O)", "type": "nitration of the aromatic ring with nitric acid", "heat_of_reaction_kj_per_mol": -106}
{"reaction": "O=[N+]([O-])c1ccc(CO)o1 + chlorine (ClCl) = O=[N+]([O-])c1oc(CO)cc1Cl + hydrogen chloride (Cl)", "type": "chlorination of the aromatic ring", "heat_of_reaction_kj_per_mol": -96}
{"reaction": "O=[N+]([O-])c1ccc(CO)o1 + methane (C) = methanol (CO) + Cc1ccc([N+](=O)[O-])o1", "type": "exchange of groups with methane", "heat_of_reaction_kj_per_mol": 11}
{"reaction": "OCc1ccc(Cc2ccccc2)o1 + chlorine (ClCl) = OCc1ccc(C(Cl)c2ccccc2)o1 + hydrogen chloride (Cl)", "type": "chlorination of a saturated carbon", "heat_of_reaction_kj_per_mol": -115}
{"reaction": "OCc1ccc(Cc2ccccc2)o1 = O=Cc1ccc(Cc2ccccc2)o1 + hydrogen ([H][H])", "type": "loss of hydrogen from the alcohol", "heat_of_reaction_kj_per_mol": 61}
{"reaction": "OCc1ccc(Cc2ccccc2)o1 + methane (C) = Cc1ccc(CO)o1 + toluene (Cc1ccccc1)", "type": "exchange of groups with methane", "heat_of_reaction_kj_per_mol": 9}
{"reaction": "OCc1ccc(Cc2ccccc2)o1 + chlorine (ClCl) = OCc1ccc(Cc2ccccc2Cl)o1 + hydrogen chloride (Cl)", "type": "chlorination of the aromatic ring", "heat_of_reaction_kj_per_mol": -124}
{"reaction": "OCc1ccc(Cc2ccccc2)o1 + chlorine (ClCl) = OC(Cl)c1ccc(Cc2ccccc2)o1 + hydrogen chloride (Cl)", "type": "chlorination of a saturated carbon", "heat_of_reaction_kj_per_mol": -134}
{"reaction": "OCc1ccc(Cc2ccccc2)o1 + nitric acid (O[N+](=O)[O-]) = O=[N+]([O-])c1cc(CO)oc1Cc1ccccc1 + water (O)", "type": "nitration of the aromatic ring with nitric acid", "heat_of_reaction_kj_per_mol": -119}
{"reaction": "OCc1ccc(Cc2ccccc2)o1 + chlorine (ClCl) = OCc1oc(Cc2ccccc2)cc1Cl + hydrogen chloride (Cl)", "type": "chlorination of the aromatic ring", "heat_of_reaction_kj_per_mol": -112}
{"reaction": "OCc1ccc(Cc2ccccc2)o1 + methane (C) = methanol (CO) + Cc1ccc(Cc2ccccc2)o1", "type": "exchange of groups with methane", "heat_of_reaction_kj_per_mol": 16}
{"reaction": "OCc1ccc(S)o1 = O=Cc1ccc(S)o1 + hydrogen ([H][H])", "type": "loss of hydrogen from the alcohol", "heat_of_reaction_kj_per_mol": 66}
{"reaction": "OCc1ccc(S)o1 + nitric acid (O[N+](=O)[O-]) = O=[N+]([O-])c1cc(S)oc1CO + water (O)", "type": "nitration of the aromatic ring with nitric acid", "heat_of_reaction_kj_per_mol": -119}
{"reaction": "OCc1ccc(S)o1 + nitric acid (O[N+](=O)[O-]) = O=[N+]([O-])c1cc(CO)oc1S + water (O)", "type": "nitration of the aromatic ring with nitric acid", "heat_of_reaction_kj_per_mol": -119}
{"reaction": "OCc1ccc(S)o1 + chlorine (ClCl) = OCc1cc(Cl)c(S)o1 + hydrogen chloride (Cl)", "type": "chlorination of the aromatic ring", "heat_of_reaction_kj_per_mol": -107}
{"reaction": "OCc1ccc(S)o1 + chlorine (ClCl) = OC(Cl)c1ccc(S)o1 + hydrogen chloride (Cl)", "type": "chlorination of a saturated carbon", "heat_of_reaction_kj_per_mol": -132}
{"reaction": "OCc1ccc(S)o1 + methane (C) = methanol (CO) + Cc1ccc(S)o1", "type": "exchange of groups with methane", "heat_of_reaction_kj_per_mol": 14}
{"reaction": "OCc1ccc(S)o1 + chlorine (ClCl) = OCc1oc(S)cc1Cl + hydrogen chloride (Cl)", "type": "chlorination of the aromatic ring", "heat_of_reaction_kj_per_mol": -109}